Calculated tautomers (isolated molecules, 298.15 K, machine-learned potential, ±0.4 kcal/mol)

tautomer A: tautomer B, ΔH (A to B) (kcal/mol), ΔG (A to B) (kcal/mol), B at equilibrium (%)
- O=CCOCC(=O)O: OC=COC=C(O)O, 28.9, 28.9, <1
- O=CCOCC(=O)O: O=C(O)COC=CO, 5.0, 5.9, <1
- O=CCOCC(=O)O: O=CCOC=C(O)O, 20.7, 22.1, <1
- O=CC(O)C(O)C1CO1: O=C(C(O)CO)C1CO1, -1.7, -1.5, 92
- O=CC(O)C(O)C1CO1: OC=C(O)C(O)C1CO1, 5.6, 5.5, <1
- O=CC(O)C(O)C1CO1: OCC(O)=C(O)C1CO1, 7.9, 7.3, <1
- O=CC(O)C(O)C1CO1: OCC(O)C(O)=C1CO1, 19.5, 19.6, <1
- O=CCC1CCC1: OC=CC1CCC1, 8.3, 8.4, <1
- Nc1nc(O)ns1: N=c1nc(O)[nH]s1, 16.6, 16.5, <1
- Nc1nc(O)ns1: N=c1[nH]c(O)ns1, 12.3, 12.1, <1
- Nc1nc(O)ns1: Nc1nc(=O)[nH]s1, 2.7, 2.4, 2
- Nc1nc(O)ns1: N=c1[nH]c(=O)[nH]s1, 4.4, 4.1, <1